# Enthalpies of isomers of C5H9NO2S (calculated, gas phase, 298.15 K, machine-learned potential, ±0.008 eV)

{"isomer": "CS[C@@H]1C(=O)N[C@H]1CO", "relative_enthalpy_ev": 0.000}
{"isomer": "CS[C@@H]1C(=O)N[C@@H]1CO", "relative_enthalpy_ev": 0.028}